# Enthalpies of homolysis of CC(=O)c1cc(S(C)(=O)=O)on1 (calculated, gas phase, 298.15 K, machine-learned potential, ±2 kJ/mol)

{"bond": "C-H", "radicals_formed": "CC(=O)c1[c]c(S(C)(=O)=O)on1 + [H] (hydrogen atom)", "enthalpy_of_homolysis_kj_per_mol": 521.2}
{"bond": "C-H", "radicals_formed": "[CH2]S(=O)(=O)c1cc(C(C)=O)no1 + [H] (hydrogen atom)", "enthalpy_of_homolysis_kj_per_mol": 438.1}
{"bond": "C-C", "radicals_formed": "C[C]=O (acetyl radical) + CS(=O)(=O)c1c[c]no1", "enthalpy_of_homolysis_kj_per_mol": 425.1}
{"bond": "C-H", "radicals_formed": "[CH2]C(=O)c1cc(S(C)(=O)=O)on1 + [H] (hydrogen atom)", "enthalpy_of_homolysis_kj_per_mol": 401.1}
{"bond": "C-C", "radicals_formed": "[CH3] (methyl radical) + CS(=O)(=O)c1cc([C]=O)no1", "enthalpy_of_homolysis_kj_per_mol": 375.4}
{"bond": "C-S", "radicals_formed": "CC(=O)c1c[c]on1 + C[S](=O)=O", "enthalpy_of_homolysis_kj_per_mol": 342.4}
{"bond": "C-S", "radicals_formed": "CC(=O)c1cc([S](=O)=O)on1 + [CH3] (methyl radical)", "enthalpy_of_homolysis_kj_per_mol": 311.7}